## Conformers, computed (gas phase, atoms numbered as in the SMILES, hydrogens last, ±0.4 kJ/mol)

### C=C[C@H]1C[C@H](N(C)C)CC[C@@H]1C(C)=O

{"conformer": "1", "shape": "C1-C2-C3-C4 -116°; C4-C5-N6-C7 59°; C10-C11-C12-C13 -84°; C2 on C3 equatorial; N6 on C5 axial; C12 on C11 equatorial", "energy_above_the_lowest_kj_per_mol": 0.0}
{"conformer": "2", "shape": "C1-C2-C3-C4 128°; C4-C5-N6-C7 57°; C10-C11-C12-C13 113°; C2 on C3 equatorial; N6 on C5 axial; C12 on C11 equatorial", "energy_above_the_lowest_kj_per_mol": 0.1}
{"conformer": "3", "shape": "C1-C2-C3-C4 -2°; C4-C5-N6-C7 58°; C10-C11-C12-C13 -77°; C2 on C3 equatorial; N6 on C5 axial; C12 on C11 equatorial", "energy_above_the_lowest_kj_per_mol": 4.3}
{"conformer": "4", "shape": "C1-C2-C3-C4 119°; C4-C5-N6-C7 -54°; C10-C11-C12-C13 51°; C2 on C3 axial; N6 on C5 equatorial; C12 on C11 axial", "energy_above_the_lowest_kj_per_mol": 9.0}
{"conformer": "5", "shape": "C1-C2-C3-C4 -136°; C4-C5-N6-C7 56°; C10-C11-C12-C13 49°; C2 on C3 axial; N6 on C5 equatorial; C12 on C11 axial", "energy_above_the_lowest_kj_per_mol": 10.7}

### C=C[C@H]1C[C@@H](N(C)C)CC[C@H]1C(C)=O

{"conformer": "1", "shape": "C1-C2-C3-C4 123°; C4-C5-N6-C7 73°; C10-C11-C12-C13 -88°; C2 on C3 equatorial; N6 on C5 equatorial; C12 on C11 axial", "energy_above_the_lowest_kj_per_mol": 0.0}
{"conformer": "2", "shape": "C1-C2-C3-C4 -9°; C4-C5-N6-C7 72°; C10-C11-C12-C13 -127°; C2 on C3 equatorial; N6 on C5 equatorial; C12 on C11 axial", "energy_above_the_lowest_kj_per_mol": 2.6}
{"conformer": "3", "shape": "C1-C2-C3-C4 120°; C4-C5-N6-C7 -178°; C10-C11-C12-C13 23°; C2 on C3 axial; N6 on C5 axial; C12 on C11 equatorial", "energy_above_the_lowest_kj_per_mol": 4.0}
{"conformer": "4", "shape": "C1-C2-C3-C4 125°; C4-C5-N6-C7 179°; C10-C11-C12-C13 -122°; C2 on C3 equatorial; N6 on C5 equatorial; C12 on C11 axial", "energy_above_the_lowest_kj_per_mol": 4.4}
{"conformer": "5", "shape": "C1-C2-C3-C4 0°; C4-C5-N6-C7 179°; C10-C11-C12-C13 97°; C2 on C3 equatorial; N6 on C5 equatorial; C12 on C11 axial", "energy_above_the_lowest_kj_per_mol": 13.5}

### C=C[C@H]1C[C@@H](N(C)C)CC[C@@H]1C(C)=O

{"conformer": "1", "shape": "C1-C2-C3-C4 126°; C4-C5-N6-C7 -73°; C10-C11-C12-C13 120°; C2 on C3 equatorial; N6 on C5 equatorial; C12 on C11 equatorial", "energy_above_the_lowest_kj_per_mol": 0.0}
{"conformer": "2", "shape": "C1-C2-C3-C4 125°; C4-C5-N6-C7 179°; C10-C11-C12-C13 125°; C2 on C3 equatorial; N6 on C5 equatorial; C12 on C11 equatorial", "energy_above_the_lowest_kj_per_mol": 0.1}
{"conformer": "3", "shape": "C1-C2-C3-C4 -8°; C4-C5-N6-C7 -71°; C10-C11-C12-C13 93°; C2 on C3 equatorial; N6 on C5 equatorial; C12 on C11 equatorial", "energy_above_the_lowest_kj_per_mol": 1.7}
{"conformer": "4", "shape": "C1-C2-C3-C4 -7°; C4-C5-N6-C7 71°; C10-C11-C12-C13 94°; C2 on C3 equatorial; N6 on C5 equatorial; C12 on C11 equatorial", "energy_above_the_lowest_kj_per_mol": 2.3}
{"conformer": "5", "shape": "C1-C2-C3-C4 112°; C4-C5-N6-C7 180°; C10-C11-C12-C13 -75°; C2 on C3 equatorial; N6 on C5 equatorial; C12 on C11 equatorial", "energy_above_the_lowest_kj_per_mol": 3.5}

### C=C[C@H]1CC[C@@H](Br)[C@@H](C=O)C1

{"conformer": "1", "shape": "C1-C2-C3-C4 118°; C6-C8-C9-O10 141°; C2 on C3 equatorial; Br7 on C6 axial; C9 on C8 equatorial", "energy_above_the_lowest_kj_per_mol": 0.0}
{"conformer": "2", "shape": "C1-C2-C3-C4 -122°; C6-C8-C9-O10 142°; C2 on C3 equatorial; Br7 on C6 axial; C9 on C8 equatorial", "energy_above_the_lowest_kj_per_mol": 1.3}
{"conformer": "3", "shape": "C1-C2-C3-C4 119°; C6-C8-C9-O10 -80°; C2 on C3 equatorial; Br7 on C6 axial; C9 on C8 equatorial", "energy_above_the_lowest_kj_per_mol": 2.5}
{"conformer": "4", "shape": "C1-C2-C3-C4 -123°; C6-C8-C9-O10 -81°; C2 on C3 equatorial; Br7 on C6 axial; C9 on C8 equatorial", "energy_above_the_lowest_kj_per_mol": 4.4}
{"conformer": "5", "shape": "C1-C2-C3-C4 -3°; C6-C8-C9-O10 -89°; C2 on C3 equatorial; Br7 on C6 axial; C9 on C8 equatorial", "energy_above_the_lowest_kj_per_mol": 4.6}

### C=C[C@H]1CC[C@H](C(=O)O)[C@H](C(=O)O)C1

{"conformer": "1", "shape": "C1-C2-C3-C4 121°; C5-C6-C7-O8 5°; C6-C7-O9-H24 -179°; C6-C10-C11-O12 -136°; C10-C11-O13-H26 179°; C2 on C3 equatorial; C7 on C6 equatorial; C11 on C10 axial", "energy_above_the_lowest_kj_per_mol": 0.0}
{"conformer": "2", "shape": "C1-C2-C3-C4 -137°; C5-C6-C7-O8 -106°; C6-C7-O9-H24 -179°; C6-C10-C11-O12 15°; C10-C11-O13-H26 -178°; C2 on C3 axial; C7 on C6 axial; C11 on C10 equatorial", "energy_above_the_lowest_kj_per_mol": 0.5}
{"conformer": "3", "shape": "C1-C2-C3-C4 -2°; C5-C6-C7-O8 6°; C6-C7-O9-H24 -179°; C6-C10-C11-O12 -141°; C10-C11-O13-H26 179°; C2 on C3 equatorial; C7 on C6 equatorial; C11 on C10 axial", "energy_above_the_lowest_kj_per_mol": 0.9}
{"conformer": "4", "shape": "C1-C2-C3-C4 118°; C5-C6-C7-O8 -109°; C6-C7-O9-H24 180°; C6-C10-C11-O12 19°; C10-C11-O13-H26 -178°; C2 on C3 axial; C7 on C6 axial; C11 on C10 equatorial", "energy_above_the_lowest_kj_per_mol": 3.2}
{"conformer": "5", "shape": "C1-C2-C3-C4 -123°; C5-C6-C7-O8 -146°; C6-C7-O9-H24 177°; C6-C10-C11-O12 168°; C10-C11-O13-H26 179°; C2 on C3 equatorial; C7 on C6 equatorial; C11 on C10 axial", "energy_above_the_lowest_kj_per_mol": 4.9}

### C=C[C@H]1CC[C@H](C(C)(C)C)[C@@H](C)C1

{"conformer": "1", "shape": "C1-C2-C3-C4 120°; C5-C6-C7-C8 -81°; C2 on C3 equatorial; C7 on C6 equatorial; C12 on C11 equatorial", "energy_above_the_lowest_kj_per_mol": 0.0}
{"conformer": "2", "shape": "C1-C2-C3-C4 -122°; C5-C6-C7-C8 -82°; C2 on C3 equatorial; C7 on C6 equatorial; C12 on C11 equatorial", "energy_above_the_lowest_kj_per_mol": 1.6}
{"conformer": "3", "shape": "C1-C2-C3-C4 117°; C5-C6-C7-C8 -70°", "energy_above_the_lowest_kj_per_mol": 12.5}
{"conformer": "4", "shape": "C1-C2-C3-C4 -128°; C5-C6-C7-C8 51°", "energy_above_the_lowest_kj_per_mol": 16.2}